**Calculated geometry (isolated molecules, Å, at the energy minimum)**

**COC[C@@H]1O[C@@H]1C(F)F, C5H8F2O2**

17
C5H8F2O2
H -0.84 1.54 -0.98
H -2.26 -1.51 0.13
H 0.33 0.89 2.00
O 1.02 -0.97 0.29
C 1.31 1.12 1.58
H -2.61 -2.02 -1.54
H -0.95 -2.13 -0.90
C -0.80 0.52 -0.60
H 2.67 0.36 0.06
C -1.87 -1.55 -0.90
C 0.61 0.02 -0.66
H 0.97 -0.18 -1.67
C 1.63 0.31 0.35
O -1.67 -0.24 -1.40
F 2.25 0.88 2.53
F 1.37 2.44 1.28
H -1.15 0.52 0.44

Rotational constants (GHz): 3.528, 0.829, 0.752

**CCO[C@@H](Oc1nnn(C#N)n1)C(=O)O, C6H7N5O4**

22
C6H7N5O4
C 0.49 -0.24 0.17
H 1.42 0.41 -2.13
N -2.67 1.75 1.61
O -0.89 -0.57 -0.00
H 1.99 -1.28 -3.89
N -3.09 0.01 0.51
O 1.23 -1.03 -0.67
C 2.03 -1.54 -2.84
N -3.08 3.82 2.95
H 3.06 -1.45 -2.50
H 0.09 -0.74 -2.36
C 0.91 -0.56 1.61
N -3.66 0.96 1.16
N -1.43 1.33 1.26
C 1.12 -0.64 -2.04
O 0.23 -1.12 2.41
C -2.89 2.87 2.33
H 1.73 -2.58 -2.73
C -1.75 0.24 0.59
H 0.62 0.83 -0.03
H 2.38 -0.34 2.74
O 2.15 -0.11 1.83

Rotational constants (GHz): 1.088, 0.335, 0.294

**CC(=O)NC/C=C/Br, C5H8BrNO**

16
C5H8BrNO
H 0.18 -0.36 3.62
Br 1.38 0.15 -4.24
C 0.08 -0.26 -1.77
C 0.09 0.42 -2.90
H 0.83 -1.02 -1.56
H -1.68 0.72 -1.04
H 1.68 -0.38 2.70
H 0.03 1.29 0.62
N -0.37 0.38 0.55
H 0.70 1.09 2.74
H -0.64 1.18 -3.16
H -1.50 -0.96 -0.51
C -0.08 -0.54 1.52
C 0.66 0.01 2.72
O -0.40 -1.71 1.43
C -0.96 -0.03 -0.71

Rotational constants (GHz): 4.444, 0.380, 0.375